Computed heats of reaction (gas phase, 298.15 K, ±2 to 4 kJ/mol):

reaction	type	heat of reaction (kJ/mol)	Gibbs energy of reaction (kJ/mol)
CC#CC=CCNC(C)=O + ClCl = CC#CC=CCNC(=O)CCl + Cl	chlorination of a saturated carbon	-111	-106
CC#CC=CCNC(C)=O + C=CC=C = CC#CC1CC=CCC1CNC(C)=O	Diels-Alder reaction with 1,3-butadiene	-161	-97
CC#CC=CCNC(C)=O + O = CC#CC(O)CCNC(C)=O	addition of water to the C=C bond	-31	18
CC#CC=CCNC(C)=O + Br = CC#CC(Br)CCNC(C)=O	addition of hydrogen bromide to the C=C bond	-58	-12
CC#CC=CCNC(C)=O + [H][H] = CC=CC=CCNC(C)=O	hydrogenation of the C#C bond to C=C	-168	-128
CC#CC=CCNC(C)=O + Br = CC#CCC(Br)CNC(C)=O	addition of hydrogen bromide to the C=C bond	-68	-22
CC#CC=CCNC(C)=O + C = CC + CC#CC=CCNC=O	exchange of groups with methane	39	37
CC#CC=CCNC(C)=O + O = CC#CC=CCN + CC(=O)O	hydrolysis of the C(=O)-N bond	25	20
CC#CC=CCS + O = CC#CC(O)CCS	addition of water to the C=C bond	-23	24
CC#CC=CCS + BrBr = CC#CC(Br)C(Br)CS	addition of bromine to the C=C bond	-96	-46
CC#CC=CCS + C=CC=C = CC#CC1CC=CCC1CS	Diels-Alder reaction with 1,3-butadiene	-157	-94
CC#CC=CCS + C = C#CC=CCS + CC	exchange of groups with methane	31	31
CC#CC=CCS + Br = CC#CCC(Br)CS	addition of hydrogen bromide to the C=C bond	-62	-15
CC#CC=CCS + ClCl = CC#CC=CC(S)Cl + Cl	chlorination of a saturated carbon	-109	-108
CC#CC=CCS + C = C#CC + CC=CCS	exchange of groups with methane	34	33
CC#CC=CCS + ClCl = SCC=CC#CCCl + Cl	chlorination of a saturated carbon	-97	-94
CC#CC=CCc1ccc(C(F)(F)F)cc1 + ClCl = CC#CC=CCc1ccc(C(F)(F)F)cc1Cl + Cl	chlorination of the aromatic ring	-121	-117
CC#CC=CCc1ccc(C(F)(F)F)cc1 + C = C#CC=CCc1ccc(C(F)(F)F)cc1 + CC	exchange of groups with methane	31	31
CC#CC=CCc1ccc(C(F)(F)F)cc1 + Br = CC#CC(Br)CCc1ccc(C(F)(F)F)cc1	addition of hydrogen bromide to the C=C bond	-54	-6
CC#CC=CCc1ccc(C(F)(F)F)cc1 + ClCl = CC#CC=CCc1ccc(C(F)(F)F)c(Cl)c1 + Cl	chlorination of the aromatic ring	-110	-106
CC#CC=CCc1ccc(C(F)(F)F)cc1 + Cl = CC#CC(Cl)CCc1ccc(C(F)(F)F)cc1	addition of hydrogen chloride to the C=C bond	-43	4
CC#CC=CCc1ccc(C(F)(F)F)cc1 + C=CC=C = CC#CC1CC=CCC1Cc1ccc(C(F)(F)F)cc1	Diels-Alder reaction with 1,3-butadiene	-158	-94
CC#CC=CCc1ccc(C(F)(F)F)cc1 + O = CC#CCC(O)Cc1ccc(C(F)(F)F)cc1	addition of water to the C=C bond	-39	9
CC#CC=CCc1ccc(C(F)(F)F)cc1 + ClCl = CC#CC=CC(Cl)c1ccc(C(F)(F)F)cc1 + Cl	chlorination of a saturated carbon	-117	-114
CC#CCC=CBr + ClCl = CC#CC(Cl)C=CBr + Cl	chlorination of a saturated carbon	-109	-107
CC#CCC=CBr + ClCl = ClCC#CCC=CBr + Cl	chlorination of a saturated carbon	-101	-96
CC#CCC=CBr + Br = CC#CCCC(Br)Br	addition of hydrogen bromide to the C=C bond	-67	-20
CC#CCC=CBr + [H][H] = CC#CCCCBr	hydrogenation of the C=C bond	-133	-95
CC#CCC=CBr + Br = CC#CCC(Br)CBr	addition of hydrogen bromide to the C=C bond	-82	-35
CC#CCC=CBr + C = CC#CC + CC=CBr	exchange of groups with methane	4	-1
CC#CCC=CBr + Cl = CC#CCC(Cl)CBr	addition of hydrogen chloride to the C=C bond	-72	-26
CC#CCC=CBr + O = CC#CCCC(O)Br	addition of water to the C=C bond	-67	-15
CC#CCC=CCC(C)=O + O = CC#CCCC(O)CC(C)=O	addition of water to the C=C bond	-58	-10
CC#CCC=CCC(C)=O + C#N = CC#CCC=CCC(C)(O)C#N	addition of hydrogen cyanide to the carbonyl group	-54	-3
CC#CCC=CCC(C)=O + ClCl = CC(=O)CC=CCC#CCCl + Cl	chlorination of a saturated carbon	-101	-97
CC#CCC=CCC(C)=O + Cl = CC#CCC(Cl)CCC(C)=O	addition of hydrogen chloride to the C=C bond	-73	-26
CC#CCC=CCC(C)=O + [H][H] = CC#CCCCCC(C)=O	hydrogenation of the C=C bond	-124	-87
CC#CCC=CCC(C)=O + NO = CC#CCC=CCC(C)=NO + O	oxime formation	-48	-41
CC#CCC=CCC(C)=O + CN = CC#CCC=CCC(C)=NC + O	imine formation with methylamine	0	7
CC#CCC=CCC(C)=O + Cl = CC#CCCC(Cl)CC(C)=O	addition of hydrogen chloride to the C=C bond	-67	-18
CC(=O)C=CCC(C)C + C#N = CC(C)CC=CC(C)(O)C#N	addition of hydrogen cyanide to the carbonyl group	-36	12
CC(=O)C=CCC(C)C + NO = CC(C=CCC(C)C)=NO + O	oxime formation	-49	-43
CC(=O)C=CCC(C)C + BrBr = CC(=O)C(Br)C(Br)CC(C)C	addition of bromine to the C=C bond	-99	-49
CC(=O)C=CCC(C)C + C = CC + CCCC=CC(C)=O	exchange of groups with methane	19	14
CC(=O)C=CCC(C)C + Cl = CC(=O)C(Cl)CCC(C)C	addition of hydrogen chloride to the C=C bond	-45	2
CC(=O)C=CCC(C)C + ClCl = CC(C)CC=CC(=O)CCl + Cl	chlorination of a saturated carbon	-103	-99
CC(=O)C=CCC(C)C + CN = CN=C(C)C=CCC(C)C + O	imine formation with methylamine	-2	2
CC(=O)C=CCC(C)C + ClCl = CC(=O)C=CCC(C)CCl + Cl	chlorination of a saturated carbon	-120	-117
CC(=O)C=CCC(F)(F)F + ClCl = O=C(C=CCC(F)(F)F)CCl + Cl	chlorination of a saturated carbon	-101	-99
CC(=O)C=CCC(F)(F)F + Cl = CC(=O)C(Cl)CCC(F)(F)F	addition of hydrogen chloride to the C=C bond	-52	-5
CC(=O)C=CCC(F)(F)F + Br = CC(=O)C(Br)CCC(F)(F)F	addition of hydrogen bromide to the C=C bond	-63	-16
CC(=O)C=CCC(F)(F)F + C = C=CCC(F)(F)F + CC(C)=O	exchange of groups with methane	20	10
CC(=O)C=CCC(F)(F)F + CO = COC(C)(O)C=CCC(F)(F)F	addition of methanol to the carbonyl group	-32	24
CC(=O)C=CCC(F)(F)F + ClCl = CC(=O)C=CC(Cl)C(F)(F)F + Cl	chlorination of a saturated carbon	-100	-97
CC(=O)C=CCC(F)(F)F + [H][H] = CC(=O)CCCC(F)(F)F	hydrogenation of the C=C bond	-122	-84
CC(=O)C=CCC(F)(F)F + [H][H] = CC(O)C=CCC(F)(F)F	hydrogenation of the C=O bond	-55	-18
CC(=O)C=CCC(N)=O + O = CC(=O)C(O)CCC(N)=O	addition of water to the C=C bond	-46	-1
CC(=O)C=CCC(N)=O + BrBr = CC(=O)C(Br)C(Br)CC(N)=O	addition of bromine to the C=C bond	-106	-57
CC(=O)C=CCC(N)=O + Br = CC(=O)C(Br)CCC(N)=O	addition of hydrogen bromide to the C=C bond	-59	-15
CC(=O)C=CCC(N)=O + O = CC(=O)CC(O)CC(N)=O	addition of water to the C=C bond	-53	-6
CC(=O)C=CCC(N)=O + CO = COC(C)(O)C=CCC(N)=O	addition of methanol to the carbonyl group	-19	38
CC(=O)C=CCC(N)=O + Br = CC(=O)CC(Br)CC(N)=O	addition of hydrogen bromide to the C=C bond	-68	-21
CC(=O)C=CCC(N)=O + CN = CN=C(C)C=CCC(N)=O + O	imine formation with methylamine	-6	-1
CC(=O)C=CCC(N)=O + NO = CC(C=CCC(N)=O)=NO + O	oxime formation	-43	-42
CC(=O)C=CCC1CCC1 + [H][H] = CCCCCC=CC(C)=O	opening of the four-membered ring with hydrogen	-141	-112
CC(=O)C=CCC1CCC1 + ClCl = CC(=O)C=CCC1(Cl)CCC1 + Cl	chlorination of a saturated carbon	-141	-137
CC(=O)C=CCC1CCC1 + BrBr = CC(=O)C(Br)C(Br)CC1CCC1	addition of bromine to the C=C bond	-108	-59
CC(=O)C=CCC1CCC1 + NO = CC(C=CCC1CCC1)=NO + O	oxime formation	-48	-40
CC(=O)C=CCC1CCC1 + O = CC(O)(O)C=CCC1CCC1	hydration of the carbonyl group	-10	39
CC(=O)C=CCC1CCC1 + C=CC=C = CC(=O)C1CC=CCC1CC1CCC1	Diels-Alder reaction with 1,3-butadiene	-151	-88
CC(=O)C=CCC1CCC1 + [H][H] = CCC(C)CC=CC(C)=O	opening of the four-membered ring with hydrogen	-144	-113
CC(=O)C=CCC1CCC1 + C = CC=CCC1CCC1 + CC=O	exchange of groups with methane	46	36
CC(=O)C=CCCC(=O)O = CCC=CC(C)=O + O=C=O	loss of carbon dioxide	-27	-72
CC(=O)C=CCCC(=O)O + O = CC(=O)CC(O)CCC(=O)O	addition of water to the C=C bond	-40	8
CC(=O)C=CCCC(=O)O + O = CC(O)(O)C=CCCC(=O)O	hydration of the carbonyl group	-10	40
CC(=O)C=CCCC(=O)O + C = CC + O=CC=CCCC(=O)O	exchange of groups with methane	36	32
CC(=O)C=CCCC(=O)O + BrBr = CC(=O)C(Br)C(Br)CCC(=O)O	addition of bromine to the C=C bond	-99	-50
CC(=O)C=CCCC(=O)O + C=CC=C = CC(=O)C1CC=CCC1CCC(=O)O	Diels-Alder reaction with 1,3-butadiene	-150	-87
CC(=O)C=CCCC(=O)O + NO = CC(C=CCCC(=O)O)=NO + O	oxime formation	-47	-42
CC(=O)C=CCCC(=O)O + CO = COC(=O)CCC=CC(C)=O + O	esterification with methanol	-19	-12
CC(=O)C=CCCc1ccccc1 + Br = CC(=O)CC(Br)CCc1ccccc1	addition of hydrogen bromide to the C=C bond	-71	-21
CC(=O)C=CCCc1ccccc1 + O = CC(=O)CC(O)CCc1ccccc1	addition of water to the C=C bond	-50	-1
CC(=O)C=CCCc1ccccc1 + C = CC + O=CC=CCCc1ccccc1	exchange of groups with methane	36	32
CC(=O)C=CCCc1ccccc1 + ClCl = CC(=O)C=CCC(Cl)c1ccccc1 + Cl	chlorination of a saturated carbon	-123	-121
CC(=O)C=CCCc1ccccc1 + Cl = CC(=O)C(Cl)CCCc1ccccc1	addition of hydrogen chloride to the C=C bond	-49	-1
CC(=O)C=CCCc1ccccc1 + BrBr = CC(=O)C(Br)C(Br)CCc1ccccc1	addition of bromine to the C=C bond	-107	-56
CC(=O)C=CCCc1ccccc1 + Br = CC(=O)C(Br)CCCc1ccccc1	addition of hydrogen bromide to the C=C bond	-60	-12
CC(=O)C=CCCc1ccccc1 + C = C=CC(C)=O + CCCc1ccccc1	exchange of groups with methane	26	15
CC(=O)C=CCNC(C)=O + BrBr = CC(=O)NCC(Br)C(Br)C(C)=O	addition of bromine to the C=C bond	-111	-57
CC(=O)C=CCNC(C)=O + O = CC(=O)NCC=CC(C)(O)O	hydration of the carbonyl group	-11	39
CC(=O)C=CCNC(C)=O + Cl = CC(=O)NCCC(Cl)C(C)=O	addition of hydrogen chloride to the C=C bond	-57	-9
CC(=O)C=CCNC(C)=O + CO = COC(C)(O)C=CCNC(C)=O	addition of methanol to the carbonyl group	-29	28
CC(=O)C=CCNC(C)=O + C=CC=C = CC(=O)NCC1CC=CCC1C(C)=O	Diels-Alder reaction with 1,3-butadiene	-169	-103
CC(=O)C=CCNC(C)=O + C = C=CCNC(C)=O + CC(C)=O	exchange of groups with methane	24	13
CC(=O)C=CCNC(C)=O + O = CC(=O)CC(O)CNC(C)=O	addition of water to the C=C bond	-59	-5
CC(=O)C=CCNC(C)=O + O = CC(=O)NCCC(O)C(C)=O	addition of water to the C=C bond	-58	-4